## Proton affinities of C=C(C)COP(=O)(O)OP(=O)(O)O, calculated (isolated molecules, 298.15 K, machine-learned potential, ±0.02 eV)

ion formed	atom	proton affinity (eV)
C=C(C)COP(=O)(O)OP(O)(O)=[OH+]	O	9.061
C=C(C)COP(O)(=[OH+])OP(=O)(O)O	O	9.047
C=C(C)COP(=O)(O)[OH+]P(=O)(O)O	O	7.350